# Calculated proton affinities (isolated molecules, 298.15 K, from a machine-learned potential, ±0.02 eV)

## CSCCCCC(N)=O

ion formed: atom, proton affinity (eV)
CSCCCCC(N)=[OH+]: O, 9.715
C[SH+]CCCCC(N)=O: S, 9.151

## CSCCCCC=O

C[SH+]CCCCC=O: S, 8.912

## CSCCCCCl

C[SH+]CCCCCl: S, 8.917

## CSCCCCN(C)C

CSCCCC[NH+](C)C: N, 10.341
C[SH+]CCCCN(C)C: S, 9.192

## CSCCCCS

C[SH+]CCCCS: S, 9.063
CSCCCC[SH2+]: S, 8.333

## CSCCCCSC

CSCCCC[SH+]C: S, 9.088

## FC(F)(F)CCCCS

FC(F)(F)CCCC[SH2+]: S, 8.185

## NC(=O)CCCCBr

NC(=[OH+])CCCCBr: O, 9.341

## NC(=O)CCCCC=O

NC(=[OH+])CCCCC=O: O, 9.712

## NC(=O)CCCCS

NC(=[OH+])CCCCS: O, 9.458

## NCCCCCBr

[NH3+]CCCCCBr: N, 9.737

## NCCCCCC1CC1

[NH3+]CCCCCC1CC1: N, 9.721